Calculated acidities (isolated molecules, 298.15 K, ±2 kJ/mol):

CC#CCOC(=N)CC(N)=O

| ion formed | atom | deprotonation enthalpy (kJ/mol) |
| --- | --- | --- |
| CC#CCOC(=N)[CH-]C(N)=O | C | 1463.5 |
| CC#CCOC(=N)CC([NH-])=O | N | 1467.2 |

CC(=N)OCB(O)O

| ion formed | atom | deprotonation enthalpy (kJ/mol) |
| --- | --- | --- |
| CC(=N)OCB([O-])O | O | 1492.0 |